Conformers, calculated (gas phase, atoms numbered as in the SMILES, hydrogens last, ±0.1 kcal/mol)

CCOc1scc2c(O[C@H](CNC(C)=O)OC)cc(O)c(CC)c12

conformer: shape | ΔE (kcal/mol)
- 1: C1-C2-O3-C4 179°; C2-O3-C4-S5 2°; C7-C8-O9-C10 -168°; C8-O9-C10-C11 -90°; O9-C10-C11-N12 175° | 0.00
- 2: C1-C2-O3-C4 -175°; C2-O3-C4-S5 -76°; C7-C8-O9-C10 100°; C8-O9-C10-C11 47°; O9-C10-C11-N12 -81°; hydrogen bond O20-H···O15 2.07 Å | 1.17
- 3: C1-C2-O3-C4 177°; C2-O3-C4-S5 12°; C7-C8-O9-C10 170°; C8-O9-C10-C11 -165°; O9-C10-C11-N12 -64° | 1.70
- 4: C1-C2-O3-C4 65°; C2-O3-C4-S5 55°; C7-C8-O9-C10 -179°; C8-O9-C10-C11 -139°; O9-C10-C11-N12 -179° | 2.89

CCOc1scnc1/C=N/O

- 1: C1-C2-O3-C4 -172°; C2-O3-C4-S5 -103°; N7-C8-C9-N10 174°; C9-N10-O11-H19 -179° | 0.00
- 2: C1-C2-O3-C4 180°; C2-O3-C4-S5 0°; N7-C8-C9-N10 -179°; C9-N10-O11-H19 -180° | 0.34
- 3: C1-C2-O3-C4 -180°; C2-O3-C4-S5 0°; N7-C8-C9-N10 0°; C9-N10-O11-H19 -180° | 0.80
- 4: C1-C2-O3-C4 75°; C2-O3-C4-S5 22°; N7-C8-C9-N10 179°; C9-N10-O11-H19 180° | 1.15

CCOc1scnc1/C=N\O

- 1: C1-C2-O3-C4 -180°; C2-O3-C4-S5 -1°; N7-C8-C9-N10 0°; C9-N10-O11-H19 0°; hydrogen bond O11-H···N7 1.83 Å | 0.00
- 2: C1-C2-O3-C4 -69°; C2-O3-C4-S5 -41°; N7-C8-C9-N10 2°; C9-N10-O11-H19 -1°; hydrogen bond O11-H···N7 1.83 Å | 0.58

CCOc1snc(N(NCc2ncn[nH]2)[C@H](N)CO)c1N

- 1: C1-C2-O3-C4 178°; C2-O3-C4-S5 -6°; N6-C7-N8-N9 36°; C7-N8-N9-C10 75°; N8-N9-C10-C11 59°; hydrogen bond N15-H···O19 1.92 Å | 0.00
- 2: C1-C2-O3-C4 -179°; C2-O3-C4-S5 -14°; N6-C7-N8-N9 147°; C7-N8-N9-C10 -87°; N8-N9-C10-C11 73°; hydrogen bond N15-H···O19 1.95 Å; hydrogen bond O19-H···N6 1.86 Å | 0.60
- 3: C1-C2-O3-C4 -179°; C2-O3-C4-S5 2°; N6-C7-N8-N9 140°; C7-N8-N9-C10 128°; N8-N9-C10-C11 -29°; hydrogen bond N15-H···O19 2.03 Å; hydrogen bond N17-H···N6 2.25 Å; hydrogen bond N21-H···N12 2.03 Å | 0.90
- 4: C1-C2-O3-C4 178°; C2-O3-C4-S5 -1°; N6-C7-N8-N9 -155°; C7-N8-N9-C10 -111°; N8-N9-C10-C11 -52°; hydrogen bond N9-H···O19 2.10 Å; hydrogen bond O19-H···N12 2.02 Å | 3.19
- 5: C1-C2-O3-C4 178°; C2-O3-C4-S5 -1°; N6-C7-N8-N9 20°; C7-N8-N9-C10 113°; N8-N9-C10-C11 -24°; hydrogen bond N9-H···N6 2.14 Å; hydrogen bond N15-H···N17 2.22 Å | 4.09

CC[P@]([C@H](N(C)C)C(F)(F)F)[C@]1(NN)CNC[C@H](S(N)(=O)=O)C1

- 1: C1-C2-P3-C4 -95°; C2-P3-C4-N5 172°; P3-C4-N5-C6 151°; P3-C4-C8-F9 -71°; C2-P3-C12-N13 -76°; P3 on C12 equatorial; N13 on C12 axial; S19 on C18 equatorial | 0.00
- 2: C1-C2-P3-C4 -101°; C2-P3-C4-N5 -173°; P3-C4-N5-C6 -75°; P3-C4-C8-F9 166°; C2-P3-C12-N13 -63°; P3 on C12 equatorial; N13 on C12 axial; S19 on C18 equatorial | 0.33
- 3: C1-C2-P3-C4 54°; C2-P3-C4-N5 -175°; P3-C4-N5-C6 152°; P3-C4-C8-F9 44°; C2-P3-C12-N13 -169°; hydrogen bond N13-H···N5 2.28 Å | 1.29
- 4: C1-C2-P3-C4 -91°; C2-P3-C4-N5 121°; P3-C4-N5-C6 72°; P3-C4-C8-F9 -177°; C2-P3-C12-N13 -72°; P3 on C12 equatorial; N13 on C12 axial; S19 on C18 equatorial | 2.13

CC[P@]([C@H](N(C)C)C(F)(F)F)[C@@]1(NN)CNC[C@H](S(N)(=O)=O)C1

- 1: C1-C2-P3-C4 55°; C2-P3-C4-N5 180°; P3-C4-N5-C6 149°; P3-C4-C8-F9 -77°; C2-P3-C12-N13 74°; P3 on C12 axial; N13 on C12 equatorial; S19 on C18 equatorial | 0.00
- 2: C1-C2-P3-C4 175°; C2-P3-C4-N5 165°; P3-C4-N5-C6 152°; P3-C4-C8-F9 165°; C2-P3-C12-N13 27°; P3 on C12 axial; N13 on C12 equatorial; S19 on C18 equatorial | 0.09
- 3: C1-C2-P3-C4 -163°; C2-P3-C4-N5 -173°; P3-C4-N5-C6 152°; P3-C4-C8-F9 161°; C2-P3-C12-N13 -175°; hydrogen bond N13-H···N5 2.19 Å | 2.57